Calculated positions (pm) and forces (nN, ±0.014), distorted molecules. Atoms in the order of the SMILES, hydrogens last

# COC[C@@H]1C(=O)NC(=O)[C@H]1C(=O)OC

Energy above the relaxed shape: 84 zJ

25
positions, forces
C -88.9 274.3 -225.1 1.161 -1.148 1.197
O -19.1 165.8 -159.9 -0.763 1.065 1.769
C -17.0 185.0 -14.6 -1.749 2.939 -2.613
C 65.8 79.5 44.4 -0.617 -2.821 1.282
C 206.0 84.8 -2.3 4.096 5.439 0.225
O 278.8 185.4 -2.0 -2.218 -2.770 -0.054
N 248.2 -37.4 -40.5 1.575 -0.736 -0.817
C 149.9 -132.6 -37.4 0.941 -3.117 0.027
O 168.6 -249.9 -64.2 -0.767 1.656 0.317
C 23.1 -64.5 9.7 -1.376 0.327 -1.522
C -44.0 -140.2 122.4 -1.912 -2.510 -8.507
O -25.0 -120.4 233.8 0.985 1.155 7.844
O -128.3 -237.1 71.5 1.441 2.694 -0.062
C -190.0 -316.9 171.1 2.529 0.639 0.955
H -84.7 251.9 -329.7 -0.288 -0.218 -0.844
H -191.8 282.9 -190.2 -0.013 -0.110 -0.005
H -35.9 367.6 -208.6 0.058 0.360 0.249
H 27.8 285.0 7.0 -0.380 -1.037 -0.155
H -122.4 186.8 22.5 1.142 -0.345 -0.170
H 67.5 86.7 153.5 0.039 0.356 -0.025
H 345.1 -54.7 -70.2 -1.444 0.087 0.332
H -43.4 -63.1 -78.4 0.286 -0.099 0.587
H -107.8 -364.8 225.2 -0.775 -0.472 0.194
H -245.5 -255.6 240.2 -0.608 0.099 0.195
H -247.7 -384.7 115.3 -1.339 -1.434 -0.396

# CS(=O)(=O)C(=O)CS

Energy above the relaxed shape: 944 zJ

14
positions, forces
C 174.5 147.3 46.1 12.466 -15.136 -1.126
S 92.7 -11.8 64.3 -25.118 30.652 8.872
O 149.0 -124.9 72.3 15.523 -25.568 1.011
O -19.2 22.4 187.3 7.251 -2.083 -7.603
C -19.6 -5.9 -73.9 -1.755 -8.321 2.398
O -2.4 49.5 -172.8 2.630 7.297 -6.914
C -119.5 -115.9 -78.1 -7.461 3.758 -4.051
S -285.6 -26.9 2.2 -1.156 -3.171 -9.750
H 244.5 138.1 135.1 -1.182 1.568 -1.933
H 232.6 111.1 -55.3 -1.259 2.849 3.594
H 116.3 220.3 32.2 -7.342 8.674 -1.099
H -115.7 -196.1 -21.8 1.660 -5.764 5.240
H -162.1 -165.1 -185.0 2.358 3.718 4.059
H -253.3 4.1 114.2 3.384 1.525 7.301

# N#CCN(C#N)C(=O)O

Energy above the relaxed shape: 180 zJ

12
positions, forces
N -238.8 126.8 146.9 -21.183 3.735 4.337
C -135.6 109.2 126.5 22.424 -4.386 -5.009
C 8.0 82.6 90.8 -1.582 6.394 3.241
N 30.5 11.8 -23.3 0.229 -0.095 -7.409
C 26.2 77.6 -143.9 0.235 -4.756 8.044
N 25.1 137.6 -238.1 -0.129 4.450 -7.067
C 34.2 -122.8 -23.5 -0.143 -6.659 3.548
O 28.0 -187.9 81.9 0.229 2.293 -3.510
O 45.9 -179.8 -145.9 -0.127 4.884 0.440
H 59.1 182.6 83.8 -0.955 -1.358 -0.165
H 56.1 35.6 169.5 0.996 -1.763 2.647
H 47.3 -272.6 -138.0 0.005 -2.738 0.900

# O=C(CB(O)O)/N=C/C1CC1

Energy above the relaxed shape: 87 zJ

21
positions, forces
O -120.3 -221.1 102.7 -1.525 -6.341 -0.035
C -90.5 -109.4 104.2 1.706 8.743 0.853
C -109.1 -9.8 219.1 1.886 -4.136 2.168
B 31.2 52.0 274.1 -1.016 -0.371 -3.515
O 125.6 87.9 182.4 0.875 0.755 3.862
O 51.4 78.1 402.5 0.375 0.258 2.457
N -24.5 -39.9 -6.4 -0.955 -1.693 -0.173
C -63.8 -83.5 -119.8 0.393 0.295 -2.138
C -0.7 -32.3 -246.9 -3.507 -2.974 -0.034
C 142.7 -0.1 -241.6 3.450 -0.320 -4.017
C 45.7 109.7 -252.8 -1.009 1.176 3.315
H -161.6 -65.2 300.1 0.204 0.864 -0.832
H -165.2 72.5 187.4 -1.641 1.945 -0.991
H 99.0 63.9 96.2 -0.910 -0.782 -2.690
H -17.5 48.5 462.8 0.343 0.156 -0.561
H -142.9 -162.1 -129.6 1.039 0.968 0.332
H -43.1 -78.2 -340.5 0.998 0.919 1.826
H 201.2 -22.8 -336.0 -1.197 0.362 2.161
H 199.3 -12.9 -152.4 0.009 -0.200 0.926
H 24.5 165.3 -158.3 0.384 -0.542 -1.775
H 29.6 158.8 -344.6 0.098 0.919 -1.136

# C#C/C=C/N[C@@H](C=C)C1CCC1

Energy above the relaxed shape: 836 zJ

27
positions, forces
C -529.4 -18.1 -76.9 -8.054 -0.745 -2.123
C -420.9 -6.3 -45.2 17.472 1.466 2.776
C -268.7 6.6 -33.5 -14.022 14.787 -17.293
C -212.9 -46.2 56.4 15.083 -14.161 18.415
N -65.2 -49.2 93.3 -4.586 -0.613 -0.605
C 25.1 21.3 0.3 -6.288 2.369 4.923
C 5.9 174.4 24.3 0.909 -0.944 3.848
C -57.9 227.6 134.1 4.092 5.160 -5.080
C 151.0 -37.3 23.9 9.995 2.923 1.144
C 272.3 30.0 -65.1 -3.081 -6.654 -0.150
C 328.1 -111.7 -72.6 -0.409 -3.416 4.872
C 186.2 -181.4 -33.7 4.521 15.033 -4.795
H -625.4 -38.1 -89.5 -5.558 -0.822 -1.037
H -235.3 102.4 -99.8 -0.346 -4.475 2.507
H -260.6 -124.6 122.4 0.293 1.885 -1.332
H -30.5 -139.7 138.5 -1.536 3.052 -2.158
H -7.6 7.5 -97.4 -0.765 -1.061 -3.429
H 73.6 232.3 -35.8 -0.393 0.909 -0.607
H -104.9 169.2 203.1 -2.094 -2.305 2.519
H -52.3 344.1 153.1 -0.347 -4.159 -0.806
H 200.2 -8.7 127.0 -2.614 -2.108 -2.088
H 334.9 105.1 -37.3 2.391 3.351 2.537
H 237.0 54.5 -160.6 -1.249 0.636 -2.446
H 375.1 -154.9 -151.5 0.999 -0.718 -5.732
H 410.7 -149.7 -5.0 -1.888 2.062 1.070
H 188.3 -248.8 30.8 -0.048 -10.011 8.257
H 132.6 -190.6 -120.2 -2.470 -1.442 -3.189

# C=CC/C=C/C(=O)CO

Energy above the relaxed shape: 37 zJ

19
positions, forces
C 9.7 -204.0 -262.1 -0.017 0.025 -0.018
C 84.4 -114.0 -198.5 -0.020 -0.006 -0.010
C 60.7 33.7 -203.8 0.044 -0.009 0.003
C 26.2 96.0 -72.0 0.024 0.011 -0.090
C -1.9 29.4 40.3 -0.161 0.112 -0.127
C -35.0 101.1 164.9 0.937 -0.742 0.396
O -37.9 222.4 174.6 -0.329 -0.455 0.162
C -59.9 11.3 287.5 -7.055 5.490 -1.471
O -95.8 95.3 397.3 0.755 -1.192 -0.162
H -74.9 -174.0 -322.7 0.017 -0.005 0.015
H 31.3 -309.6 -255.9 0.003 -0.011 0.006
H 168.2 -147.4 -138.4 0.003 0.005 -0.002
H -19.0 56.2 -275.2 -0.002 0.003 0.017
H 150.1 83.9 -242.2 -0.013 0.003 0.001
H 23.3 204.4 -67.9 -0.013 -0.018 0.000
H -2.1 -78.9 43.1 0.006 -0.011 0.006
H -151.2 -48.7 260.8 1.421 0.210 0.320
H 19.1 -48.7 305.4 4.252 -3.136 1.239
H -88.5 186.7 366.3 0.147 -0.274 -0.286

# O=C(O)/C=C/C=C\C=C\c1cccs1

Energy above the relaxed shape: 577 zJ

24
positions, forces
O -279.2 261.9 -242.7 0.465 -1.084 0.359
C -302.5 160.3 -304.8 -1.608 2.412 -2.504
O -391.2 159.4 -408.1 -1.282 3.072 -0.820
C -249.5 30.0 -303.5 3.865 -7.421 4.974
C -155.4 -8.0 -199.0 -7.680 15.758 -3.188
C -120.3 -128.9 -178.0 8.034 -9.750 4.502
C -22.1 -166.1 -86.3 -1.308 5.340 4.119
C 24.3 -72.2 20.6 6.039 -12.995 1.690
C 120.6 -113.1 120.8 -4.767 3.152 -5.877
C 192.5 -30.0 208.5 0.113 -1.131 3.322
C 278.9 -84.6 310.1 -2.031 9.117 -1.022
C 320.8 23.1 393.4 0.328 4.125 -0.041
C 268.3 154.0 347.2 5.616 -2.551 9.760
S 157.0 138.2 236.1 -3.217 -1.458 -5.596
H -415.9 254.3 -423.2 0.172 -1.849 0.459
H -299.0 -59.9 -359.5 1.606 3.597 1.171
H -129.3 81.5 -125.5 -0.489 -3.261 -2.779
H -135.3 -206.3 -243.3 -1.962 -2.485 -3.011
H 11.8 -264.7 -72.2 0.398 -1.846 -0.430
H 7.6 21.6 25.4 -2.816 10.190 -0.584
H 144.8 -213.3 121.3 1.044 -3.330 0.241
H 306.8 -181.5 314.0 1.218 -4.569 0.304
H 385.5 31.3 486.5 -1.245 -1.307 -2.440
H 281.3 241.5 419.2 -0.491 -1.724 -2.605

# C[S@@](=O)/C=C\C[SiH3]

Energy above the relaxed shape: 43 zJ

17
positions, forces
C 215.3 123.5 -75.4 1.624 1.841 -2.564
S 48.1 160.4 -124.5 0.379 0.963 -0.479
O 5.0 49.0 -210.8 -0.423 -0.569 -0.121
C -19.7 149.8 35.8 -2.956 -3.236 2.802
C -109.9 51.4 80.8 2.847 5.468 0.944
C -163.5 -63.4 9.1 0.420 -0.995 -0.957
Si -62.6 -216.4 55.2 0.543 0.342 -1.184
H 276.6 131.8 -169.6 -0.958 -0.237 1.474
H 222.4 25.7 -36.0 -0.067 -1.598 0.756
H 250.6 199.3 -6.3 0.002 0.053 0.312
H 14.4 230.1 103.8 -0.524 -0.849 -0.796
H -144.8 68.0 186.6 0.640 -0.477 -1.812
H -264.6 -80.4 41.5 -0.922 -0.251 0.057
H -158.9 -51.0 -100.1 0.001 -0.140 0.688
H -121.7 -334.8 -9.8 0.090 -0.092 -0.027
H -62.9 -237.4 199.3 -0.016 -0.003 0.652
H 78.6 -194.7 9.0 -0.681 -0.216 0.257